Electron affinities of radicals (computed, isolated molecules, 298.15 K, ±0.6 kcal/mol)

radical: anion, electron affinity (kcal/mol)
- C=CCC=CC(=O)[CH]Cc1ccccc1: C=CCC=CC(=O)[CH-]Cc1ccccc1, 50.6